Geometry (calculated, isolated molecules, Å, at the energy minimum)

N#Cc1ccc(NC(=O)c2cnsn2)cc1OCS, C11H8N4O2S2

Rotational constants (GHz): 0.628, 0.142, 0.119

27
C11H8N4O2S2
N -5.5308 0.0154 -0.0973
C -4.3859 -0.1601 -0.0905
C -2.9796 -0.4166 -0.0807
C -2.5012 -1.7253 -0.0359
C -1.1431 -1.9778 -0.0293
C -0.2441 -0.9098 -0.0673
N 1.1190 -1.2237 -0.0551
C 2.1821 -0.3791 -0.1372
O 2.1359 0.8336 -0.2292
C 3.4944 -1.0869 -0.1088
C 4.7520 -0.4363 -0.1708
N 5.7748 -1.2722 -0.1353
S 5.1617 -2.7732 -0.0305
N 3.5812 -2.4064 -0.0268
C -0.6999 0.4075 -0.1082
C -2.0693 0.6485 -0.1196
O -2.6203 1.8815 -0.1827
C -1.7701 3.0100 -0.1467
S -1.0410 3.3458 1.4711
H -3.2086 -2.5406 -0.0063
H -0.7768 -2.9943 0.0056
H 1.3612 -2.2010 0.0067
H 4.9019 0.6288 -0.2399
H 0.0210 1.2039 -0.1205
H -2.3965 3.8411 -0.4477
H -0.9441 2.9069 -0.8492
H -2.1741 3.7804 2.0319

CS(=O)(=O)/C=C/C=C/Cc1ccccc1, C12H14O2S

Rotational constants (GHz): 1.174, 0.188, 0.179

29
C12H14O2S
C -4.4706 2.3439 0.4415
S -3.6692 1.4532 1.7399
O -3.1801 2.4102 2.6896
O -4.5568 0.4068 2.1553
C -2.3018 0.7095 0.9431
C -1.0552 1.1003 1.2347
C 0.1325 0.4934 0.6678
C 1.3635 0.9060 0.9998
C 2.6493 0.3368 0.4725
C 2.4720 -0.7887 -0.5071
C 2.3702 -2.1055 -0.0610
C 2.1643 -3.1465 -0.9597
C 2.0550 -2.8804 -2.3203
C 2.1554 -1.5703 -2.7755
C 2.3623 -0.5327 -1.8728
H -5.3633 2.7803 0.8842
H -4.7443 1.6496 -0.3483
H -3.8028 3.1188 0.0775
H -2.5388 -0.1008 0.2664
H -0.9278 1.9082 1.9468
H 0.0012 -0.3177 -0.0386
H 1.4617 1.7178 1.7140
H 3.2473 -0.0025 1.3225
H 3.2216 1.1458 0.0107
H 2.4523 -2.3149 0.9980
H 2.0903 -4.1623 -0.5979
H 1.8969 -3.6882 -3.0206
H 2.0760 -1.3562 -3.8320
H 2.4389 0.4863 -2.2305

CS(=O)(=O)/C=C\C=C\Cc1ccccc1, C12H14O2S

Rotational constants (GHz): 0.853, 0.335, 0.279

29
C12H14O2S
C 0.2087 2.1435 -2.1544
S 0.0778 0.6631 -3.1124
O 0.0337 1.0357 -4.4959
O -0.9784 -0.1218 -2.5416
C 1.6221 -0.1415 -2.8631
C 1.9867 -0.7597 -1.7284
C 1.2116 -0.8638 -0.5080
C 1.6999 -1.4675 0.5851
C 0.9652 -1.6052 1.8893
C -0.2936 -0.7866 1.9588
C -1.5153 -1.3167 1.5506
C -2.6640 -0.5320 1.5462
C -2.6024 0.7955 1.9532
C -1.3879 1.3333 2.3673
C -0.2422 0.5459 2.3679
H 0.3444 1.8826 -1.1077
H -0.7327 2.6705 -2.2952
H 1.0390 2.7356 -2.5282
H 2.2662 -0.0927 -3.7290
H 2.9709 -1.2166 -1.7119
H 0.2118 -0.4520 -0.4972
H 2.6936 -1.9043 0.5454
H 1.6406 -1.3200 2.6996
H 0.7352 -2.6626 2.0485
H -1.5651 -2.3466 1.2210
H -3.6022 -0.9556 1.2175
H -3.4933 1.4073 1.9481
H -1.3335 2.3638 2.6895
H 0.7032 0.9682 2.6849

Fc1cc([SiH3])on1, C3H4FNOSi

Rotational constants (GHz): 7.216, 1.240, 1.071

11
C3H4FNOSi
F 0.9799 1.5616 -2.7645
C 0.8437 1.0524 -1.5596
C -0.2364 0.2579 -1.1110
C 0.0983 -0.0052 0.1808
Si -0.7407 -0.9831 1.5335
O 1.2847 0.5926 0.4615
N 1.7539 1.2667 -0.6575
H -1.1031 -0.0567 -1.6613
H -0.9977 -0.1054 2.6852
H 0.1208 -2.1060 1.9336
H -2.0034 -1.4749 0.9593

CC(C)c1ccc2ccc(C3CC3)nc2c1, C15H17N

Rotational constants (GHz): 1.146, 0.280, 0.241

33
C15H17N
C -2.9038 3.0343 -0.6271
C -1.7803 2.7252 0.3609
C -2.1598 3.1768 1.7701
C -1.4103 1.2615 0.3350
C -2.3727 0.2751 0.6774
C -2.0554 -1.0570 0.6602
C -0.7542 -1.4812 0.2993
C -0.3607 -2.8372 0.2586
C 0.9199 -3.1504 -0.1028
C 1.8261 -2.1069 -0.4282
C 3.2150 -2.4425 -0.8155
C 4.3293 -1.5162 -0.3897
C 3.9201 -1.5671 -1.8233
N 1.4884 -0.8346 -0.3988
C 0.2155 -0.5092 -0.0417
C -0.1445 0.8602 -0.0149
H -3.1191 4.1029 -0.6362
H -3.8202 2.5120 -0.3495
H -2.6345 2.7275 -1.6368
H -0.8937 3.2838 0.0523
H -3.0517 2.6543 2.1183
H -2.3729 4.2458 1.7834
H -1.3551 2.9763 2.4763
H -3.3722 0.5807 0.9569
H -2.7951 -1.8022 0.9236
H -1.0748 -3.6101 0.5128
H 1.2551 -4.1772 -0.1445
H 3.4408 -3.4986 -0.8423
H 4.0193 -0.6515 0.1770
H 5.2670 -1.9673 -0.1043
H 3.3427 -0.7357 -2.1976
H 4.5754 -2.0546 -2.5285
H 0.6163 1.5828 -0.2804

N#Cc1ccc(N)o1, C5H4N2O

Rotational constants (GHz): 6.040, 1.416, 1.149

12
C5H4N2O
N 1.9443 -2.3944 2.2098
C 1.3438 -1.7437 1.4611
C 0.6206 -0.9667 0.5304
C 0.3075 -1.1559 -0.7778
C -0.4269 -0.0076 -1.1923
C -0.5030 0.7956 -0.0918
N -1.1358 1.9886 0.1648
O 0.1219 0.2412 0.9650
H 0.5763 -2.0140 -1.3672
H -0.8418 0.1930 -2.1627
H -1.2899 2.5506 -0.6547
H -0.7170 2.5133 0.9155